**Proton affinities, computed (gas phase, 298.15 K, from a machine-learned potential, ±1.8 kJ/mol)**

O=P(O)(O)CCl

ion formed	atom	proton affinity (kJ/mol)
OP(O)(=[OH+])CCl	O	835.5
O=P(O)([OH2+])CCl	O	700.9

O=P(O)(O)CO

ion formed	atom	proton affinity (kJ/mol)
OCP(O)(O)=[OH+]	O	851.0
O=P(O)([OH2+])CO	O	728.1